Calculated bonds broken and formed (isolated molecules, 298.15 K, bond dissociation enthalpies in kJ/mol, machine-learned potential, ±2 kJ/mol)

CC(=O)ON=CCCl + O → CC(=O)O + ON=CCCl; broken C-O in CC(=O)ON=CCCl 306, O-H in O 496; formed C-O in CC(=O)O 457, O-H in ON=CCCl 356; ΔH 802 - 813 = -11 kJ/mol